Conformers, computed (isolated molecules, atoms numbered as in the SMILES, hydrogens last, ±0.4 kJ/mol)

**C=C[C@@H]1CCC[C@H](S(C)(=O)=O)N1**

| conformer | shape | energy above the lowest (kJ/mol) |
| --- | --- | --- |
| 1 | C1-C2-C3-C4 -119°; C6-C7-S8-C9 -60°; C2 on C3 equatorial; S8 on C7 equatorial | 0.00 |
| 2 | C1-C2-C3-C4 113°; C6-C7-S8-C9 -59°; C2 on C3 equatorial; S8 on C7 equatorial | 1.31 |
| 3 | C1-C2-C3-C4 -3°; C6-C7-S8-C9 172°; C2 on C3 equatorial; S8 on C7 equatorial | 4.67 |
| 4 | C1-C2-C3-C4 -7°; C6-C7-S8-C9 -60°; C2 on C3 equatorial; S8 on C7 equatorial | 6.64 |
| 5 | C1-C2-C3-C4 -119°; C6-C7-S8-C9 75°; C2 on C3 equatorial; S8 on C7 equatorial | 12.62 |

**COC[C@@](N)(O)CN**

| conformer | shape | energy above the lowest (kJ/mol) |
| --- | --- | --- |
| 1 | C1-O2-C3-C4 -178°; O2-C3-C4-N5 -67°; C3-C4-N5-H14 52°; C3-C4-O6-H16 -42°; C3-C4-C7-N8 -62°; hydrogen bond O6-H···O2 2.19 Å | 0.00 |
| 2 | C1-O2-C3-C4 -178°; O2-C3-C4-N5 61°; C3-C4-N5-H14 -39°; C3-C4-O6-H16 -91°; C3-C4-C7-N8 177° | 0.34 |
| 3 | C1-O2-C3-C4 -82°; O2-C3-C4-N5 79°; C3-C4-N5-H14 59°; C3-C4-O6-H16 81°; C3-C4-C7-N8 -63°; hydrogen bond O6-H···N8 2.19 Å | 5.34 |
| 4 | C1-O2-C3-C4 177°; O2-C3-C4-N5 -171°; C3-C4-N5-H14 -176°; C3-C4-O6-H16 42°; C3-C4-C7-N8 -178°; hydrogen bond O6-H···O2 2.14 Å | 5.45 |
| 5 | C1-O2-C3-C4 177°; O2-C3-C4-N5 58°; C3-C4-N5-H14 -42°; C3-C4-O6-H16 -83°; C3-C4-C7-N8 -62° | 6.23 |

**O=C[C@@]1(Cl)CCc2nn[nH]c2C[C@@H]1C(F)(F)F**

| conformer | shape | energy above the lowest (kJ/mol) |
| --- | --- | --- |
| 1 | O1-C2-C3-Cl4 157°; C12-C13-C14-F15 -167° | 0.00 |
| 2 | O1-C2-C3-Cl4 111°; C12-C13-C14-F15 155° | 7.61 |
| 3 | O1-C2-C3-Cl4 -12°; C12-C13-C14-F15 -54° | 12.52 |

**O=C[C@@]1(Cl)CCc2nn[nH]c2C[C@H]1C(F)(F)F**

| conformer | shape | energy above the lowest (kJ/mol) |
| --- | --- | --- |
| 1 | O1-C2-C3-Cl4 -111°; C12-C13-C14-F15 -178° | 0.00 |
| 2 | O1-C2-C3-Cl4 98°; C12-C13-C14-F15 -71° | 2.48 |
| 3 | O1-C2-C3-Cl4 -148°; C12-C13-C14-F15 175° | 6.11 |
| 4 | O1-C2-C3-Cl4 176°; C12-C13-C14-F15 -31° | 16.85 |
| 5 | O1-C2-C3-Cl4 -6°; C12-C13-C14-F15 175° | 18.97 |

**CC(=O)/C=C/N(C)CN(C)C**

| conformer | shape | energy above the lowest (kJ/mol) |
| --- | --- | --- |
| 1 | C1-C2-C4-C5 -179°; C4-C5-N6-C7 4°; C5-N6-C8-N9 -102°; N6-C8-N9-C10 -170° | 0.00 |
| 2 | C1-C2-C4-C5 -178°; C4-C5-N6-C7 1°; C5-N6-C8-N9 89°; N6-C8-N9-C10 65° | 3.19 |
| 3 | C1-C2-C4-C5 0°; C4-C5-N6-C7 -4°; C5-N6-C8-N9 102°; N6-C8-N9-C10 -67° | 3.87 |
| 4 | C1-C2-C4-C5 -1°; C4-C5-N6-C7 1°; C5-N6-C8-N9 88°; N6-C8-N9-C10 65° | 6.99 |

**COC(=O)CC(=O)CBr**

| conformer | shape | energy above the lowest (kJ/mol) |
| --- | --- | --- |
| 1 | C1-O2-C3-O4 0°; O2-C3-C5-C6 -158°; C3-C5-C6-O7 -136°; C5-C6-C8-Br9 44° | 0.00 |
| 2 | C1-O2-C3-O4 0°; O2-C3-C5-C6 -168°; C3-C5-C6-O7 112°; C5-C6-C8-Br9 -64° | 0.95 |
| 3 | C1-O2-C3-O4 -1°; O2-C3-C5-C6 161°; C3-C5-C6-O7 -111°; C5-C6-C8-Br9 63° | 1.05 |
| 4 | C1-O2-C3-O4 1°; O2-C3-C5-C6 -155°; C3-C5-C6-O7 107°; C5-C6-C8-Br9 -68° | 1.08 |
| 5 | C1-O2-C3-O4 0°; O2-C3-C5-C6 33°; C3-C5-C6-O7 88°; C5-C6-C8-Br9 -68° | 5.90 |

16
COC(=O)CC(=O)CBr conformer 1, 0.00 kJ/mol
C 0.4056 -0.9287 -2.6546
O 0.9063 -0.8527 -1.3122
C 0.3686 0.1242 -0.5784
O -0.4697 0.8897 -0.9848
C 0.9740 0.1720 0.8000
C 0.0911 0.8582 1.8212
O 0.5479 1.6497 2.6111
C -1.3886 0.5453 1.8535
Br -1.7274 -1.3611 1.6996
H -0.6657 -1.1089 -2.6424
H 0.9317 -1.7570 -3.1133
H 0.6070 -0.0009 -3.1829
H 1.1955 -0.8415 1.1323
H 1.9129 0.7219 0.7528
H -1.8075 0.8815 2.7936
H -1.8818 1.0082 1.0045

16
COC(=O)CC(=O)CBr conformer 2, 0.95 kJ/mol
C 1.4160 -2.5685 -0.5333
O 0.2123 -1.8001 -0.6759
C 0.3175 -0.5288 -0.2804
O 1.3296 -0.0421 0.1576
C -0.9967 0.1922 -0.4491
C -0.8470 1.6901 -0.2830
O -0.9984 2.4415 -1.2164
C -0.4970 2.2289 1.0844
Br -1.9420 1.8371 2.3272
H 2.2093 -2.1361 -1.1365
H 1.1657 -3.5634 -0.8810
H 1.7265 -2.5889 0.5076
H -1.6890 -0.2030 0.2958
H -1.4020 -0.0159 -1.4358
H -0.3970 3.3060 1.0385
H 0.3922 1.7509 1.4802

16
COC(=O)CC(=O)CBr conformer 3, 1.05 kJ/mol
C 1.4858 -1.2412 2.2790
O 0.6768 -1.4451 1.1112
C 0.2371 -0.3214 0.5390
O 0.4723 0.7836 0.9593
C -0.5678 -0.6335 -0.6985
C -1.4456 0.5288 -1.1157
O -2.6489 0.4626 -1.0294
C -0.7853 1.7843 -1.6349
Br 0.1865 1.3876 -3.2725
H 2.3902 -0.6991 2.0169
H 1.7232 -2.2338 2.6416
H 0.9325 -0.6780 3.0247
H 0.1390 -0.8747 -1.4941
H -1.1948 -1.5023 -0.5196
H -1.5429 2.5177 -1.8811
H -0.0581 2.1645 -0.9258

16
COC(=O)CC(=O)CBr conformer 4, 1.08 kJ/mol
C 2.6312 0.5395 1.3449
O 1.2543 0.1607 1.4889
C 0.5802 0.0752 0.3395
O 1.0679 0.2814 -0.7436
C -0.8634 -0.2891 0.5882
C -1.4794 -0.9620 -0.6223
O -1.7209 -2.1453 -0.6245
C -1.7741 -0.1111 -1.8341
Br -3.2184 1.1191 -1.4026
H 3.0354 0.5412 2.3497
H 2.7033 1.5268 0.8974
H 3.1531 -0.1780 0.7185
H -1.3969 0.6356 0.8163
H -0.9359 -0.9541 1.4435
H -2.1176 -0.7353 -2.6496
H -0.9184 0.4952 -2.1100